Conformers, computed (gas phase, atoms numbered as in the SMILES, hydrogens last, machine-learned potential, ±0.4 kJ/mol)

O=C(COC(F)(F)F)SCc1ccccc1:

conformer,shape,ΔE (kJ/mol)
1,O1-C2-C3-O4 173°; C2-C3-O4-C5 -104°; C3-O4-C5-F6 175°; O1-C2-S9-C10 2°; C2-S9-C10-C11 84°,0.00
2,O1-C2-C3-O4 -169°; C2-C3-O4-C5 -154°; C3-O4-C5-F6 62°; O1-C2-S9-C10 -1°; C2-S9-C10-C11 -177°,2.82
3,O1-C2-C3-O4 169°; C2-C3-O4-C5 152°; C3-O4-C5-F6 56°; O1-C2-S9-C10 1°; C2-S9-C10-C11 -178°,2.85
4,O1-C2-C3-O4 10°; C2-C3-O4-C5 92°; C3-O4-C5-F6 69°; O1-C2-S9-C10 2°; C2-S9-C10-C11 -178°,8.74
5,O1-C2-C3-O4 16°; C2-C3-O4-C5 -173°; C3-O4-C5-F6 -59°; O1-C2-S9-C10 4°; C2-S9-C10-C11 176°,10.39

CC(=O)NC[C@@H](CN)P(C)C:

conformer,shape,ΔE (kJ/mol)
1,C1-C2-N4-C5 -175°; C2-N4-C5-C6 80°; N4-C5-C6-C7 44°; C5-C6-C7-N8 47°; C6-C7-N8-H21 60°,0.00
2,C1-C2-N4-C5 -179°; C2-N4-C5-C6 96°; N4-C5-C6-C7 -68°; C5-C6-C7-N8 -59°; C6-C7-N8-H21 71°; hydrogen bond N8-H···O3 2.24 Å,3.33
3,C1-C2-N4-C5 -180°; C2-N4-C5-C6 -98°; N4-C5-C6-C7 62°; C5-C6-C7-N8 62°; C6-C7-N8-H21 -78°; hydrogen bond N8-H···O3 2.15 Å,4.41
4,C1-C2-N4-C5 -175°; C2-N4-C5-C6 95°; N4-C5-C6-C7 -77°; C5-C6-C7-N8 75°; C6-C7-N8-H21 159°; hydrogen bond N8-H···O3 2.20 Å,8.20
5,C1-C2-N4-C5 -179°; C2-N4-C5-C6 79°; N4-C5-C6-C7 63°; C5-C6-C7-N8 64°; C6-C7-N8-H21 53°,10.36

Cc1csc(/N=C/n2cncn2)n1:

conformer,shape,ΔE (kJ/mol)
1,S4-C5-N6-C7 -180°; N6-C7-N8-C9 0°,0.00
2,S4-C5-N6-C7 -180°; N6-C7-N8-C9 -180°,15.54

Cc1csc(/N=C\n2cncn2)n1:

conformer,shape,ΔE (kJ/mol)
1,S4-C5-N6-C7 129°; N6-C7-N8-C9 3°,0.00
2,S4-C5-N6-C7 115°; N6-C7-N8-C9 169°,13.15

C=Cc1ccc(C(F)(F)F)o1:

conformer,shape,ΔE (kJ/mol)
1,C1-C2-C3-C4 -180°; C5-C6-C7-F8 121°,0.00
2,C1-C2-C3-C4 0°; C5-C6-C7-F8 0°,5.14

16
C=Cc1ccc(C(F)(F)F)o1 conformer 1, 0.00 kJ/mol
C -0.8766 1.7542 2.2038
C 0.1945 0.9742 2.0286
C 0.4397 0.1757 0.8498
C 1.4602 -0.6642 0.5124
C 1.1578 -1.1756 -0.7856
C -0.0204 -0.6043 -1.1300
C -0.8575 -0.7166 -2.3508
F -2.0875 -1.1619 -2.0783
F -0.2930 -1.5678 -3.2082
F -1.0006 0.4578 -2.9722
O -0.4781 0.2195 -0.1580
H -0.9983 2.3261 3.1104
H -1.6429 1.8318 1.4465
H 0.9566 0.9036 2.7930
H 2.3194 -0.8868 1.1195
H 1.7267 -1.8659 -1.3809

16
C=Cc1ccc(C(F)(F)F)o1 conformer 2, 5.14 kJ/mol
C -0.7210 3.0941 0.5533
C 0.0754 2.1638 0.0187
C -0.1535 0.7374 0.1191
C -1.1141 -0.0423 0.6954
C -0.7556 -1.3958 0.4293
C 0.3933 -1.3333 -0.2869
C 1.2611 -2.3895 -0.8653
F 0.7533 -3.5916 -0.5888
F 2.5035 -2.3459 -0.3749
F 1.3665 -2.2835 -2.1935
O 0.7798 -0.0535 -0.4882
H -1.6088 2.8313 1.1112
H -0.4946 4.1426 0.4412
H 0.9594 2.4507 -0.5348
H -1.9722 0.3067 1.2411
H -1.2724 -2.2912 0.7231

O/C(=C/c1ccccc1)Cc1ccco1:

conformer,shape,ΔE (kJ/mol)
1,H16-O1-C2-C3 4°; C2-C3-C4-C5 -142°; O1-C2-C10-C11 79°; C2-C10-C11-C12 9°,0.00
2,H16-O1-C2-C3 161°; C2-C3-C4-C5 -135°; O1-C2-C10-C11 66°; C2-C10-C11-C12 115°,0.40
3,H16-O1-C2-C3 -164°; C2-C3-C4-C5 47°; O1-C2-C10-C11 -54°; C2-C10-C11-C12 -111°,1.10